Calculated geometry (gas phase, Å, at the energy minimum)

52
C19H32O
H -0.4463 2.3698 -0.6631
C -1.4311 0.4597 -3.1358
C 0.2186 0.3417 1.1770
H -1.0942 -0.7414 -4.9405
H -2.6268 -0.9482 4.3093
H -0.6577 2.3496 1.4111
H 0.5040 1.7908 -5.1680
H 2.9960 1.4518 -2.8789
H 1.5565 -3.6770 0.5624
H -1.3166 0.0669 -0.3147
H -1.6531 0.8800 -5.2816
H -0.4448 -2.2790 0.3209
H -0.1868 -1.1959 5.3920
C -1.0067 0.2978 -4.6262
H 1.0799 -1.9198 3.5295
C -1.9068 0.7468 2.2512
C 1.6015 1.7958 -1.2087
C 0.1128 -2.2656 1.2589
H -2.3671 1.1408 3.1584
C -0.1104 -0.9354 1.9878
C -1.7120 -1.2699 3.8110
C -0.5564 1.4113 1.9540
C -1.6152 -0.7665 2.3728
H -1.4070 -0.5074 -2.6315
H 1.0803 0.1368 -5.3463
H -0.3135 -3.0598 1.8810
C -0.4416 -0.7150 4.4484
O 2.1408 -1.7541 0.0575
H -0.5215 2.3776 -2.9774
H 1.8863 2.7286 -0.7227
C 0.0638 1.5136 -1.1062
C -0.2399 0.2645 -0.2817
C 0.6208 -0.9436 3.3647
H -2.2604 -1.3369 1.7026
H -0.0349 1.6373 2.8859
H -1.6904 -2.3630 3.8308
H 1.8616 2.7763 -3.1520
C 1.9710 1.7816 -2.7118
C 0.4678 0.7915 -4.7282
H 1.0981 -0.1573 -2.9121
H 2.1424 0.9930 -0.7052
C -0.3454 1.3691 -2.5793
H -2.4396 0.8595 -3.0362
H -0.5658 0.3504 4.6488
H 1.2926 0.5309 1.1973
C 1.5487 -2.6663 0.9805
C 0.9062 0.8610 -3.2757
H 2.1260 -2.6842 1.9086
H -2.6055 0.9321 1.4352
H 3.0448 -2.0330 -0.0945
H 1.4240 -0.2066 3.4017
H 0.2530 -0.5808 -0.7611
SMILES: OCC[C@]12CCC[C@H]1CC[C@@H]2C[C@H]1CC[C@@H]2CCC[C@H]21